# Interaction energies of CSCC(N)=S and CC=O (acetaldehyde), S···C, calculated (isolated molecules, molecules kept rigid in the shapes that they have in contact, zero with the same shapes far apart, ±0.4 kJ/mol)

distance (Å)	energy (kJ/mol)
2.84	-27
3.04	-38
3.24	-41
3.44	-39
3.64	-36
3.94	-29
4.24	-22
4.74	-14
5.24	-9
6.24	-4
7.24	-2
9.24	-1